**Calculated proton affinities (gas phase, 298.15 K, from a machine-learned potential, ±0.5 kcal/mol)**

CC(C)(C)c1nc(CO)co1

ion formed: atom, proton affinity (kcal/mol)
CC(C)(C)c1[nH+]c(CO)co1: N, 224.6

CC(C)(C)c1nc(Cc2ccccc2)co1

CC(C)(C)c1[nH+]c(Cc2ccccc2)co1: N, 227.6

CC(C)(C)c1nc(F)co1

CC(C)(C)c1[nH+]c(F)co1: N, 210.8